# Conformers of ClCc1ccc([C@H]2CO2)o1, calculated (gas phase, atoms numbered as in the SMILES, hydrogens last, from a machine-learned potential, ±0.004 eV)

conformer,shape,ΔE (eV)
1,Cl1-C2-C3-C4 -104°; C5-C6-C7-C8 164°,0.000
2,Cl1-C2-C3-C4 104°; C5-C6-C7-C8 -61°,0.025
3,Cl1-C2-C3-C4 -105°; C5-C6-C7-C8 -61°,0.028
4,Cl1-C2-C3-C4 104°; C5-C6-C7-C8 15°,0.045